Calculated reaction enthalpies from bond strengths (isolated molecules, 298.15 K, bond dissociation enthalpies in kJ/mol, machine-learned potential, ±2 kJ/mol)

CCCSCCC + Cl (hydrogen chloride) -> CCCSCCl + CC (ethane); broken C-C in CCCSCCC 337.8, Cl-H in Cl (hydrogen chloride) 431.1; formed C-Cl in CCCSCCl 317.7, C-H in CC (ethane) 422.8; ΔH 768.9 - 740.5 = 28.4 kJ/mol

C=CC=C(Br)C=O + O (water) -> C=CC=C(O)Br + C=O (formaldehyde); broken C-C in C=CC=C(Br)C=O 398.9, O-H in O (water) 496.4; formed C-O in C=CC=C(O)Br 449.3, C-H in C=O (formaldehyde) 368.5; ΔH 895.3 - 817.8 = 77.5 kJ/mol

C#CC1CCCC(O)O1 + [H][H] (hydrogen) -> C#C (acetylene) + OC1CCCCO1; broken C-C in C#CC1CCCC(O)O1 504.0, H-H in [H][H] (hydrogen) 435.4; formed C-H in C#C (acetylene) 557.2, C-H in OC1CCCCO1 404.7; ΔH 939.4 - 961.9 = -22.5 kJ/mol

CCC1OC1C(F)F + C (methane) -> CCCC1OC1C(F)F + [H][H] (hydrogen); broken C-H in CCC1OC1C(F)F 426.6, C-H in C (methane) 438.0; formed C-C in CCCC1OC1C(F)F 376.5, H-H in [H][H] (hydrogen) 435.4; ΔH 864.6 - 811.9 = 52.7 kJ/mol